# Reaction enthalpies from bond strengths, calculated (gas phase, 298.15 K, bond dissociation enthalpies in kcal/mol, ±0.5 kcal/mol)

O=C(NCBr)OCS + hydrogen ([H][H]) → OCS + O=CNCBr
Broken: O-C in O=C(NCBr)OCS 100.8, H-H in hydrogen ([H][H]) 104.1
Formed: O-H in OCS 105.6, C-H in O=CNCBr 94.3
ΔH = 204.9 - 199.9 = 5.0 kcal/mol